Distorted molecules: computed forces (hartree/bohr, ±0.00018) and positions (bohr); atoms in the order of the SMILES, hydrogens last

**CO[C@H](CC=O)Cc1ccc(N)cc1**

Energy above the relaxed shape: 0.2980 hartree

C1: force (0.1830, -0.0981, -0.0009); at (3.099, -0.987, -6.217)
O2: force (-0.0178, -0.0157, -0.0551); at (3.950, 0.683, -4.292)
C3: force (0.1116, 0.0188, 0.1294); at (1.794, 0.782, -2.821)
C4: force (-0.0699, 0.0726, -0.1044); at (1.934, 3.152, -1.362)
C5: force (0.0071, -0.0882, -0.0101); at (0.779, 5.448, -3.252)
O6: force (0.0140, 0.0271, 0.0297); at (-0.377, 4.808, -5.161)
C7: force (-0.1212, -0.1200, 0.0164); at (2.449, -0.986, -0.693)
C8: force (-0.0337, -0.0166, -0.0935); at (0.302, -1.273, 1.478)
C9: force (0.1331, -0.0367, -0.1658); at (-2.190, -2.229, 0.890)
C10: force (-0.0447, 0.0057, 0.0580); at (-4.047, -2.518, 2.393)
C11: force (-0.0720, -0.0166, 0.0909); at (-3.617, -1.454, 4.748)
N12: force (0.0059, 0.0223, -0.0419); at (-5.860, -1.943, 6.591)
C13: force (-0.1172, -0.1677, -0.2985); at (-1.277, -0.555, 5.707)
C14: force (0.1725, 0.0548, 0.0797); at (0.412, -0.613, 3.840)
H15: force (-0.0225, 0.0482, 0.0027); at (3.127, -3.172, -5.685)
H16: force (-0.0819, 0.0325, -0.0509); at (1.757, -0.300, -7.272)
H17: force (-0.0462, 0.0217, 0.0316); at (4.950, -1.348, -7.658)
H18: force (-0.0847, -0.0168, -0.0463); at (0.180, 0.400, -3.629)
H19: force (-0.0262, -0.0046, 0.0516); at (0.734, 3.370, 0.122)
H20: force (0.0633, 0.0120, 0.0196); at (3.719, 3.765, -1.124)
H21: force (-0.0036, 0.0300, -0.0014); at (1.355, 7.285, -2.692)
H22: force (0.0829, 0.0356, 0.0358); at (3.991, -0.992, 0.358)
H23: force (-0.0096, 0.0333, -0.0082); at (2.643, -3.122, -1.247)
H24: force (-0.0201, 0.0332, 0.0526); at (-2.004, -3.343, -1.189)
H25: force (-0.0161, -0.0035, 0.0038); at (-5.675, -3.544, 1.843)
H26: force (-0.0077, -0.0085, -0.0113); at (-5.757, -0.656, 8.045)
H27: force (0.0536, 0.0041, 0.0255); at (-7.703, -1.847, 5.639)
H28: force (0.0263, 0.1489, 0.2923); at (-1.201, 0.215, 7.105)
H29: force (-0.0581, -0.0080, -0.0311); at (2.621, -0.068, 4.725)

Bond to hydrogen, length, relaxed length, force on H away from its neighbour:
C1–H15 2.249 2.068 -0.0465
C1–H16 1.840 2.064 0.1010
C1–H17 2.373 2.053 -0.0585
C3–H18 1.845 2.070 0.0979
C4–H19 1.921 2.069 0.0557
C4–H20 1.902 2.065 0.0657
C5–H21 2.005 2.088 0.0261
C7–H22 1.866 2.062 0.0885
C7–H23 2.215 2.063 -0.0309
C9–H24 2.366 2.047 -0.0634
C10–H25 2.001 2.044 0.0138
N12–H26 1.945 1.901 -0.0145
N12–H27 2.077 1.901 -0.0591
C13–H28 1.598 2.046 0.3287
C14–H29 2.441 2.046 -0.0656

**N[C@H](Cc1cccs1)C(F)F**

Energy above the relaxed shape: 0.0128 hartree

N1: force (-0.0070, -0.0099, 0.0013); at (-5.208, -1.195, 1.559)
C2: force (-0.0146, -0.0148, 0.0071); at (-2.988, -0.314, 0.213)
C3: force (0.0008, 0.0028, 0.0008); at (-0.705, -1.910, 0.990)
C4: force (0.0006, 0.0001, -0.0002); at (1.675, -1.245, -0.381)
C5: force (0.0001, -0.0001, -0.0001); at (3.720, 0.063, 0.506)
C6: force (-0.0006, -0.0004, 0.0004); at (5.628, 0.433, -1.355)
C7: force (0.0000, 0.0000, 0.0000); at (4.992, -0.599, -3.629)
S8: force (-0.0001, 0.0001, 0.0002); at (2.088, -2.024, -3.515)
C9: force (0.0929, 0.0386, -0.0593); at (-2.621, 2.406, 0.713)
F10: force (-0.0260, 0.0036, 0.0043); at (-4.513, 3.853, -0.100)
F11: force (-0.0109, -0.0021, 0.0239); at (-2.075, 2.951, 3.112)
H12: force (0.0000, -0.0006, -0.0001); at (-6.742, -0.182, 1.033)
H13: force (0.0000, -0.0003, 0.0007); at (-4.981, -0.914, 3.437)
H14: force (0.0005, 0.0025, 0.0008); at (-3.316, -0.557, -1.811)
H15: force (0.0000, -0.0002, -0.0001); at (-0.380, -1.665, 3.013)
H16: force (-0.0008, 0.0003, -0.0003); at (-1.210, -3.882, 0.688)
H17: force (-0.0001, -0.0001, -0.0002); at (3.844, 0.740, 2.428)
H18: force (0.0003, 0.0002, 0.0001); at (7.384, 1.409, -1.016)
H19: force (0.0000, 0.0000, -0.0002); at (6.073, -0.615, -5.352)
H20: force (-0.0352, -0.0199, 0.0210); at (-0.825, 3.179, -0.428)

Bond to hydrogen, length, relaxed length, force on H away from its neighbour:
N1–H12 1.912 1.912 -0.0003
N1–H13 1.912 1.912 0.0006
C2–H14 2.065 2.065 -0.0012
C3–H15 2.064 2.064 -0.0001
C3–H16 2.058 2.058 0.0000
C5–H17 2.042 2.042 -0.0002
C6–H18 2.037 2.037 0.0004
C7–H19 2.034 2.034 0.0002
C9–H20 2.264 2.057 -0.0453

**C/C=C\CC(=O)O**

Energy above the relaxed shape: 0.0057 hartree

C1: force (-0.0050, 0.0219, -0.0010); at (-2.886, -2.857, 1.738)
C2: force (0.0236, -0.0334, -0.0087); at (-2.692, 0.040, 1.772)
C3: force (0.0016, -0.0301, 0.0014); at (-0.722, 1.412, 0.976)
C4: force (-0.0123, 0.0248, -0.0257); at (1.709, 0.353, -0.056)
C5: force (-0.0229, -0.0023, 0.0149); at (2.622, 1.920, -2.365)
O6: force (-0.0006, 0.0008, 0.0048); at (1.845, 3.962, -2.999)
O7: force (0.0193, -0.0066, -0.0137); at (4.402, 0.720, -3.641)
H8: force (0.0066, -0.0036, -0.0047); at (-1.236, -3.744, 0.961)
H9: force (-0.0008, 0.0012, 0.0046); at (-3.149, -3.610, 3.625)
H10: force (0.0005, -0.0006, -0.0007); at (-4.531, -3.423, 0.636)
H11: force (-0.0193, 0.0160, 0.0080); at (-4.279, 0.929, 2.554)
H12: force (-0.0024, 0.0259, 0.0016); at (-0.783, 3.385, 1.109)
H13: force (0.0027, -0.0062, -0.0017); at (1.548, -1.598, -0.605)
H14: force (0.0126, -0.0025, 0.0142); at (3.205, 0.562, 1.276)
H15: force (-0.0036, -0.0053, 0.0068); at (4.927, 1.838, -5.010)

Bond to hydrogen, length, relaxed length, force on H away from its neighbour:
C1–H8 2.028 2.053 0.0087
C1–H9 2.049 2.063 0.0039
C1–H10 2.059 2.060 0.0001
C2–H11 1.980 2.050 0.0258
C3–H12 1.978 2.045 0.0260
C4–H13 2.033 2.054 0.0062
C4–H14 2.014 2.069 0.0185
O7–H15 1.844 1.826 -0.0093